## Proton affinities (calculated, gas phase, 298.15 K, from a machine-learned potential, ±0.02 eV)

### ON=COC1CCC1

{"ion_formed": "O[NH+]=COC1CCC1", "atom": "N", "proton_affinity_ev": 9.139}
{"ion_formed": "[OH2+]N=COC1CCC1", "atom": "O", "proton_affinity_ev": 8.048}
{"ion_formed": "ON=C[OH+]C1CCC1", "atom": "O", "proton_affinity_ev": 8.042}

### ON=COc1nnon1

{"ion_formed": "O[NH+]=COc1nnon1", "atom": "N", "proton_affinity_ev": 8.240}
{"ion_formed": "ON=COc1nno[nH+]1", "atom": "N", "proton_affinity_ev": 7.908}
{"ion_formed": "ON=COc1non[nH+]1", "atom": "N", "proton_affinity_ev": 7.831}
{"ion_formed": "ON=COc1n[nH+]on1", "atom": "N", "proton_affinity_ev": 7.311}
{"ion_formed": "[OH2+]N=COc1nnon1", "atom": "O", "proton_affinity_ev": 7.161}
{"ion_formed": "ON=C[OH+]c1nnon1", "atom": "O", "proton_affinity_ev": 6.552}

### ON=Cc1cc(O)co1

{"ion_formed": "O[NH+]=Cc1cc(O)co1", "atom": "N", "proton_affinity_ev": 9.113}
{"ion_formed": "Oc1coc(C=N[OH2+])c1", "atom": "O", "proton_affinity_ev": 7.815}
{"ion_formed": "ON=Cc1cc([OH2+])co1", "atom": "O", "proton_affinity_ev": 7.458}

### ON=Cc1cc[nH]c1

{"ion_formed": "O[NH+]=Cc1cc[nH]c1", "atom": "N", "proton_affinity_ev": 9.475}
{"ion_formed": "[OH2+]N=Cc1cc[nH]c1", "atom": "O", "proton_affinity_ev": 8.181}

### ON=Cc1cc[nH]n1

{"ion_formed": "O[NH+]=Cc1cc[nH]n1", "atom": "N", "proton_affinity_ev": 9.408}
{"ion_formed": "ON=Cc1cc[nH][nH+]1", "atom": "N", "proton_affinity_ev": 9.353}

### ON=Cc1ccc[nH]1

{"ion_formed": "[OH2+]N=Cc1ccc[nH]1", "atom": "O", "proton_affinity_ev": 7.947}